## Calculated enthalpies of homolysis (isolated molecules, 298.15 K, ±0.5 kcal/mol)

### CC(=O)c1ccc(C(C)(C)C)nn1

bond: radicals formed; enthalpy of homolysis (kcal/mol)
- C-C: methyl radical ([CH3]) + CC(C)(C)c1ccc([C]=O)nn1; 89.4
- C-C: acetyl radical (C[C]=O) + CC(C)(C)c1cc[c]nn1; 95.8
- C-C: CC(=O)c1cc[c]nn1 + tert-butyl radical (C[C](C)C); 98.5
- C-C: C[C](C)c1ccc(C(C)=O)nn1 + methyl radical ([CH3]); 75.4
- C-H: [CH2]C(=O)c1ccc(C(C)(C)C)nn1 + hydrogen atom ([H]); 95.5
- C-H: CC(=O)c1[c]cc(C(C)(C)C)nn1 + hydrogen atom ([H]); 113.2
- C-H: CC(=O)c1c[c]c(C(C)(C)C)nn1 + hydrogen atom ([H]); 110.2
- C-H: [CH2]C(C)(C)c1ccc(C(C)=O)nn1 + hydrogen atom ([H]); 102.4

### CC(=O)c1ccc(C(C)=O)nn1

- C-C: methyl radical ([CH3]) + CC(=O)c1ccc([C]=O)nn1; 90.0
- C-C: acetyl radical (C[C]=O) + CC(=O)c1cc[c]nn1; 95.1
- C-H: [CH2]C(=O)c1ccc(C(C)=O)nn1 + hydrogen atom ([H]); 95.5
- C-H: CC(=O)c1[c]cc(C(C)=O)nn1 + hydrogen atom ([H]); 114.0

### CC(=O)c1ccc(CN)nn1

- C-C: methyl radical ([CH3]) + NCc1ccc([C]=O)nn1; 89.4
- C-C: acetyl radical (C[C]=O) + NCc1cc[c]nn1; 95.4
- C-C: CC(=O)c1cc[c]nn1 + [CH2]N; 94.8
- C-N: [CH2]c1ccc(C(C)=O)nn1 + amino radical ([NH2]); 75.1
- C-H: [CH2]C(=O)c1ccc(CN)nn1 + hydrogen atom ([H]); 95.5
- C-H: CC(=O)c1[c]cc(CN)nn1 + hydrogen atom ([H]); 113.4
- C-H: CC(=O)c1c[c]c(CN)nn1 + hydrogen atom ([H]); 111.5
- C-H: CC(=O)c1ccc([CH]N)nn1 + hydrogen atom ([H]); 78.9
- N-H: CC(=O)c1ccc(C[NH])nn1 + hydrogen atom ([H]); 99.7

### CC(=O)c1ccc(CO)nn1

- C-C: methyl radical ([CH3]) + O=[C]c1ccc(CO)nn1; 89.9
- C-C: acetyl radical (C[C]=O) + OCc1cc[c]nn1; 95.7
- C-C: CC(=O)c1cc[c]nn1 + [CH2]O; 99.4
- C-O: [CH2]c1ccc(C(C)=O)nn1 + hydroxyl radical ([OH]); 84.0
- C-H: [CH2]C(=O)c1ccc(CO)nn1 + hydrogen atom ([H]); 95.6
- C-H: CC(=O)c1[c]cc(CO)nn1 + hydrogen atom ([H]); 114.3
- C-H: CC(=O)c1c[c]c(CO)nn1 + hydrogen atom ([H]); 111.7
- C-H: CC(=O)c1ccc([CH]O)nn1 + hydrogen atom ([H]); 78.6
- O-H: CC(=O)c1ccc(C[O])nn1 + hydrogen atom ([H]); 106.4

### CC(=O)c1ccc(Cl)nn1

- C-C: methyl radical ([CH3]) + O=[C]c1ccc(Cl)nn1; 90.1
- C-C: acetyl radical (C[C]=O) + Clc1cc[c]nn1; 95.9
- C-Cl: CC(=O)c1cc[c]nn1 + chlorine atom ([Cl]); 93.1
- C-H: [CH2]C(=O)c1ccc(Cl)nn1 + hydrogen atom ([H]); 95.6
- C-H: CC(=O)c1[c]cc(Cl)nn1 + hydrogen atom ([H]); 114.1
- C-H: CC(=O)c1c[c]c(Cl)nn1 + hydrogen atom ([H]); 113.0

### CC(=O)c1ccc(N)nn1

- C-C: methyl radical ([CH3]) + Nc1ccc([C]=O)nn1; 89.0
- C-C: acetyl radical (C[C]=O) + Nc1cc[c]nn1; 97.2
- C-N: CC(=O)c1cc[c]nn1 + amino radical ([NH2]); 108.0
- C-H: [CH2]C(=O)c1ccc(N)nn1 + hydrogen atom ([H]); 95.7
- C-H: CC(=O)c1[c]cc(N)nn1 + hydrogen atom ([H]); 113.7
- C-H: CC(=O)c1c[c]c(N)nn1 + hydrogen atom ([H]); 110.9
- N-H: CC(=O)c1ccc([NH])nn1 + hydrogen atom ([H]); 97.6

### CC(=O)c1ccc(S(C)(=O)=O)nn1

- C-C: methyl radical ([CH3]) + CS(=O)(=O)c1ccc([C]=O)nn1; 90.4
- C-C: acetyl radical (C[C]=O) + CS(=O)(=O)c1cc[c]nn1; 95.3
- C-S: CC(=O)c1cc[c]nn1 + C[S](=O)=O; 76.1
- C-S: CC(=O)c1ccc([S](=O)=O)nn1 + methyl radical ([CH3]); 74.5
- C-H: [CH2]C(=O)c1ccc(S(C)(=O)=O)nn1 + hydrogen atom ([H]); 95.5
- C-H: CC(=O)c1[c]cc(S(C)(=O)=O)nn1 + hydrogen atom ([H]); 114.5
- C-H: CC(=O)c1c[c]c(S(C)(=O)=O)nn1 + hydrogen atom ([H]); 114.4
- C-H: [CH2]S(=O)(=O)c1ccc(C(C)=O)nn1 + hydrogen atom ([H]); 104.9

### CC(=O)c1ccc(S)nn1

- C-C: methyl radical ([CH3]) + O=[C]c1ccc(S)nn1; 89.6
- C-C: acetyl radical (C[C]=O) + Sc1cc[c]nn1; 96.1
- C-S: CC(=O)c1cc[c]nn1 + sulfanyl radical ([SH]); 86.9
- C-H: [CH2]C(=O)c1ccc(S)nn1 + hydrogen atom ([H]); 95.6
- C-H: CC(=O)c1[c]cc(S)nn1 + hydrogen atom ([H]); 114.0
- C-H: CC(=O)c1c[c]c(S)nn1 + hydrogen atom ([H]); 111.8
- S-H: CC(=O)c1ccc([S])nn1 + hydrogen atom ([H]); 88.1